Computed electron affinities of radicals (gas phase, 298.15 K, ±0.5 kcal/mol)

| radical | anion | electron affinity (kcal/mol) |
| --- | --- | --- |
| [O]c1cccc(C=O)n1 | O=Cc1cccc([O-])n1 | 72.6 |